Computed conformers of COC(=O)[C@H]1CN[C@@H]2C[C@H](CN)CN[C@]21NC1CCCCC1 (gas phase, atoms numbered as in the SMILES, hydrogens last, from a machine-learned potential, ±0.1 kcal/mol)

conformer: shape | relative energy (kcal/mol)
1: C1-O2-C3-O4 0°; O2-C3-C5-C6 109°; C9-C10-C11-N12 60°; C10-C11-N12-H36 -59°; N14-C15-N16-C17 38°; N7 on C8 equatorial; C11 on C10 equatorial; N16 on C15 axial; C5 on C15 equatorial; N16 on C17 equatorial; hydrogen bond N14-H···O4 2.20 Å | 0.00
2: C1-O2-C3-O4 1°; O2-C3-C5-C6 88°; C9-C10-C11-N12 175°; C10-C11-N12-H36 74°; N14-C15-N16-C17 43°; N7 on C8 equatorial; C11 on C10 equatorial; N16 on C15 axial; C5 on C15 equatorial; N16 on C17 equatorial; hydrogen bond N14-H···O4 2.14 Å | 1.95
3: C1-O2-C3-O4 1°; O2-C3-C5-C6 83°; C9-C10-C11-N12 173°; C10-C11-N12-H36 72°; N14-C15-N16-C17 85°; N7 on C8 equatorial; C11 on C10 equatorial; N16 on C15 axial; C5 on C15 equatorial; N16 on C17 equatorial; hydrogen bond N14-H···O4 2.14 Å | 2.54
4: C1-O2-C3-O4 0°; O2-C3-C5-C6 -58°; C9-C10-C11-N12 -65°; C10-C11-N12-H36 157°; N14-C15-N16-C17 71°; N7 on C8 equatorial; C11 on C10 equatorial; N16 on C15 axial; C5 on C15 equatorial; N16 on C17 equatorial | 2.60
5: C1-O2-C3-O4 4°; O2-C3-C5-C6 -28°; C9-C10-C11-N12 -65°; C10-C11-N12-H36 -85°; N14-C15-N16-C17 46° | 5.61